Bonds broken and formed (calculated, isolated molecules, 298.15 K, bond dissociation enthalpies in kJ/mol, ±2 kJ/mol)

CN=C(C)OC + F (hydrogen fluoride) → CF (fluoromethane) + COC(C)=N
Broken: C-N in CN=C(C)OC 329, F-H in F (hydrogen fluoride) 570
Formed: C-F in CF (fluoromethane) 461, N-H in COC(C)=N 411
ΔH = 899 - 872 = 27 kJ/mol

C=C(C)C(=O)CC(=O)O + F (hydrogen fluoride) → CF (fluoromethane) + C=CC(=O)CC(=O)O
Broken: C-C in C=C(C)C(=O)CC(=O)O 420, F-H in F (hydrogen fluoride) 570
Formed: C-F in CF (fluoromethane) 461, C-H in C=CC(=O)CC(=O)O 454
ΔH = 990 - 915 = 75 kJ/mol